## Effects of one substituent, computed (gas phase, 298.15 K, from a machine-learned potential, ±2 kJ/mol)

### Bond dissociation enthalpy

substituent: molecule; product; bond dissociation enthalpy (kJ/mol)
- fluoro: CN(C)C(O)C(=O)OCF; CN(C)C(O)[C]=O + [O]CF; 397.4
- acetoxy: CC(=O)OCOC(=O)C(O)N(C)C; CC(=O)OC[O] + CN(C)C(O)[C]=O; 401.9
- bromo: CN(C)C(O)C(=O)OCBr; CN(C)C(O)[C]=O + [O]CBr; 406.1
- mercapto: CN(C)C(O)C(=O)OCS; CN(C)C(O)[C]=O + [O]CS; 409.3
- nitro: CN(C)C(O)C(=O)OC[N+](=O)[O-]; CN(C)C(O)[C]=O + [O]C[N+](=O)[O-]; 415.1
- hydroxy: CN(C)C(O)C(=O)OCO; CN(C)C(O)[C]=O + [O]CO; 416.4
- trifluoromethyl: CN(C)C(O)C(=O)OCC(F)(F)F; CN(C)C(O)[C]=O + [O]CC(F)(F)F; 419.1
- cyano: CN(C)C(O)C(=O)OCC#N; CN(C)C(O)[C]=O + N#CC[O]; 419.4
- hydroxymethyl: CN(C)C(O)C(=O)OCCO; CN(C)C(O)[C]=O + [O]CCO; 420.5
- ethynyl: C#CCOC(=O)C(O)N(C)C; C#CC[O] + CN(C)C(O)[C]=O; 421.9
- formyl: CN(C)C(O)C(=O)OCC=O; CN(C)C(O)[C]=O + [O]CC=O; 422.4
- isopropyl: CC(C)COC(=O)C(O)N(C)C; CC(C)C[O] + CN(C)C(O)[C]=O; 423.2
- benzyl: CN(C)C(O)C(=O)OCCc1ccccc1; CN(C)C(O)[C]=O + [O]CCc1ccccc1; 423.6
- methyl: CCOC(=O)C(O)N(C)C; CC[O] + CN(C)C(O)[C]=O; 423.8
- acetamido: CC(=O)NCOC(=O)C(O)N(C)C; CC(=O)NC[O] + CN(C)C(O)[C]=O; 424.4
- methylsulfonyl: CN(C)C(O)C(=O)OCS(C)(=O)=O; CN(C)C(O)[C]=O + CS(=O)(=O)C[O]; 424.5
- ethyl: CCCOC(=O)C(O)N(C)C; CCC[O] + CN(C)C(O)[C]=O; 425.1
- vinyl: C=CCOC(=O)C(O)N(C)C; C=CC[O] + CN(C)C(O)[C]=O; 425.4
- phenyl: CN(C)C(O)C(=O)OCc1ccccc1; CN(C)C(O)[C]=O + [O]Cc1ccccc1; 426.1
- methoxycarbonyl: COC(=O)COC(=O)C(O)N(C)C; COC(=O)C[O] + CN(C)C(O)[C]=O; 428.4

### Deprotonation enthalpy

substituent: molecule; product; deprotonation enthalpy (kJ/mol)
- nitro: O=[N+]([O-])CC#CCCc1ccccc1; O=[N+]([O-])[CH-]C#CCCc1ccccc1; 1417.8
- formyl: O=CCC#CCCc1ccccc1; O=C[CH-]C#CCCc1ccccc1; 1447.0
- carboxy: O=C(O)CC#CCCc1ccccc1; O=C(O)[CH-]C#CCCc1ccccc1; 1461.5
- cyano: N#CCC#CCCc1ccccc1; N#C[CH-]C#CCCc1ccccc1; 1467.6
- acetyl: CC(=O)CC#CCCc1ccccc1; CC(=O)[CH-]C#CCCc1ccccc1; 1467.9
- methylsulfonyl: CS(=O)(=O)CC#CCCc1ccccc1; CS(=O)(=O)[CH-]C#CCCc1ccccc1; 1469.7
- methoxycarbonyl: COC(=O)CC#CCCc1ccccc1; COC(=O)[CH-]C#CCCc1ccccc1; 1473.3
- carbamoyl: NC(=O)CC#CCCc1ccccc1; NC(=O)[CH-]C#CCCc1ccccc1; 1492.7

### Proton affinity

substituent: molecule; product; proton affinity (kJ/mol)
- mercapto: N#CC(O)(CS)CCO; [NH+]#CC(O)(CS)CCO; 795.2
- 4-pyridyl: N#CC(O)(CCO)Cc1ccncc1; [NH+]#CC(O)(CCO)Cc1ccncc1; 802.9
- amino: N#CC(O)(CN)CCO; [NH+]#CC(O)(CN)CCO; 804.1
- H: CC(O)(C#N)CCO; CC(O)(C#[NH+])CCO; 805.3
- cyclobutyl: N#CC(O)(CCO)CC1CCC1; [NH+]#CC(O)(CCO)CC1CCC1; 813.4
- 2-thienyl: N#CC(O)(CCO)Cc1cccs1; [NH+]#CC(O)(CCO)Cc1cccs1; 815.7